**Proton affinities of C#CCC(O)CC(N)=O (calculated, isolated molecules, 298.15 K, machine-learned potential, ±0.02 eV)**

ion formed	atom	proton affinity (eV)
C#CCC(O)CC(N)=[OH+]	O	9.398